## Computed enthalpies of homolysis (isolated molecules, 298.15 K, ±2 kJ/mol)

### CN(C)C1CCC1Cl

bond: radicals formed | enthalpy of homolysis (kJ/mol)
- C-H: CN(C)C1C[CH]C1Cl + [H] | 429.8
- C-H: CN(C)C1[CH]CC1Cl + [H] | 428.0
- C-H: CN(C)C1CC[C]1Cl + [H] | 414.8
- C-H: [CH2]N(C)C1CCC1Cl + [H] | 394.7
- C-H: CN(C)[C]1CCC1Cl + [H] | 378.1
- C-Cl: CN(C)C1[CH]CC1 + [Cl] | 372.1
- C-N: C[N]C + ClC1[CH]CC1 | 348.7
- C-N: [CH3] + C[N]C1CCC1Cl | 331.4

### COC1CCCC(S)O1

- C-H: COC1[CH]CCC(S)O1 + [H] | 423.8
- C-H: COC1CC[CH]C(S)O1 + [H] | 412.7
- C-H: COC1C[CH]CC(S)O1 + [H] | 410.5
- C-H: [CH2]OC1CCCC(S)O1 + [H] | 409.9
- C-H: CO[C]1CCCC(S)O1 + [H] | 395.8
- C-H: COC1CCC[C](S)O1 + [H] | 386.2
- C-O: C[O] + SC1CCC[CH]O1 | 376.3
- S-H: COC1CCCC([S])O1 + [H] | 361.6
- C-O: [CH3] + [O]C1CCCC(S)O1 | 346.6
- C-S: COC1CCC[CH]O1 + [SH] | 299.6